**Calculated bond strengths of NCOC(=O)C(N)N (gas phase, 298.15 K, some bonds left out, ±0.5 kcal/mol)**

bond: radicals formed; bond dissociation enthalpy (kcal/mol)
N-H: [NH]COC(=O)C(N)N + [H]; 105.4
N-H: [NH]C(N)C(=O)OCN + [H]; 102.3
C-O: NC[O] + NC(N)[C]=O; 99.9
C-H: N[CH]OC(=O)C(N)N + [H]; 98.9
C-N: [NH2] + [CH2]OC(=O)C(N)N; 92.2
C-C: NCO[C]=O + N[CH]N; 85.2
C-H: NCOC(=O)[C](N)N + [H]; 76.8
C-N: N[CH]C(=O)OCN + [NH2]; 69.2